## Conformers, calculated (isolated molecules, atoms numbered as in the SMILES, hydrogens last, machine-learned potential, ±0.4 kJ/mol)

### Cc1cccc(CCO)c1

conformer: shape | ΔE (kJ/mol)
- 1: C5-C6-C7-C8 81°; C6-C7-C8-O9 62°; C7-C8-O9-H21 -57° | 0.00
- 2: C5-C6-C7-C8 89°; C6-C7-C8-O9 -180°; C7-C8-O9-H21 -179° | 5.38
- 3: C5-C6-C7-C8 87°; C6-C7-C8-O9 -178°; C7-C8-O9-H21 -63° | 5.77
- 4: C5-C6-C7-C8 -88°; C6-C7-C8-O9 179°; C7-C8-O9-H21 64° | 5.80
- 5: C5-C6-C7-C8 94°; C6-C7-C8-O9 68°; C7-C8-O9-H21 -172° | 7.25

### Cc1cccc(CCc2ccccc2)c1

- 1: C5-C6-C7-C8 84°; C6-C7-C8-C9 63°; C7-C8-C9-C10 83° | 0.00
- 2: C5-C6-C7-C8 85°; C6-C7-C8-C9 64°; C7-C8-C9-C10 84° | 0.07
- 3: C5-C6-C7-C8 -95°; C6-C7-C8-C9 64°; C7-C8-C9-C10 83° | 1.12
- 4: C5-C6-C7-C8 97°; C6-C7-C8-C9 -61°; C7-C8-C9-C10 95° | 1.20
- 5: C5-C6-C7-C8 89°; C6-C7-C8-C9 180°; C7-C8-C9-C10 89° | 3.53

### Cc1cccc(Cc2ccc(F)cc2)c1

- 1: C5-C6-C7-C8 -119°; C6-C7-C8-C9 48° | 0.00
- 2: C5-C6-C7-C8 -114°; C6-C7-C8-C9 -116° | 0.15
- 3: C5-C6-C7-C8 -58°; C6-C7-C8-C9 119° | 0.37
- 4: C5-C6-C7-C8 -81°; C6-C7-C8-C9 165° | 0.70
- 5: C5-C6-C7-C8 -20°; C6-C7-C8-C9 -77° | 1.22

### Cc1cccc(OO)c1

- 1: C5-C6-O7-O8 -1°; C6-O7-O8-H16 113° | 0.00
- 2: C5-C6-O7-O8 0°; C6-O7-O8-H16 -116° | 0.12
- 3: C5-C6-O7-O8 179°; C6-O7-O8-H16 -116° | 0.29